**Electron affinities of radicals, calculated (isolated molecules, 298.15 K, ±2 kJ/mol)**

radical: anion, electron affinity (kJ/mol)
- C1CC2OCOCC2[N]1: C1CC2OCOCC2[N-]1, 89.4
- COC(=O)C(C[NH])c1ncsc1COc1cnns1: COC(=O)C(C[NH-])c1ncsc1COc1cnns1, 177.4
- CC(=O)ON1CCC(C)[CH]C1=O: CC(=O)ON1CCC(C)[CH-]C1=O, 194.8
- [CH2]C(=O)NCSCC=O: [CH2-]C(=O)NCSCC=O, 203.5
- [CH2]C(=O)ON1CCC(C)CC1=O: [CH2-]C(=O)ON1CCC(C)CC1=O, 204.1
- O=C1[CH]C(c2ccccc2)CN1Cl: O=C1[CH-]C(c2ccccc2)CN1Cl, 214.6
- O=C[CH]OC(=O)c1cccc(Br)c1: O=C[CH-]OC(=O)c1cccc(Br)c1, 218.9
- COC(=O)[CH]c1cc(O)on1: COC(=O)[CH-]c1cc(O)on1, 219.9
- [CH2]C(=O)Oc1cccc2ccc(Cl)cc12: [CH2-]C(=O)Oc1cccc2ccc(Cl)cc12, 233.3
- CC(=O)NCS[CH]C=O: CC(=O)NCS[CH-]C=O, 239.5
- COC(=O)[C](CN)c1ncsc1COc1cnns1: COC(=O)[C-](CN)c1ncsc1COc1cnns1, 248.0
- COC(=O)Cc1cc([O])on1: COC(=O)Cc1cc([O-])on1, 268.9
- COC[N]C(=O)OCC(F)(F)F: COC[N-]C(=O)OCC(F)(F)F, 317.4
- CSC1=CC(C(F)(F)F)=N[N]1: CSc1cc(C(F)(F)F)n[n-]1, 318.2
- C=Cc1cccc(S(=O)(=O)[N]CN)c1: C=Cc1cccc(S(=O)(=O)[N-]CN)c1, 319.8
- CC(=O)[N]CSCC=O: CC(=O)[N-]CSCC=O, 321.5
- [C]#CCC(C=C)N=C=O: [C-]#CCC(C=C)N=C=O, 323.3